Proton affinities (computed, isolated molecules, 298.15 K, machine-learned potential, ±2 kJ/mol)

CC1CC(=O)OC1=O:

| ion formed | atom | proton affinity (kJ/mol) |
| --- | --- | --- |
| CC1CC(=[OH+])OC1=O | O | 799 |
| CC1CC(=O)OC1=[OH+] | O | 798 |

CCC1CC(=O)OC1=O:

| ion formed | atom | proton affinity (kJ/mol) |
| --- | --- | --- |
| CCC1CC(=[OH+])OC1=O | O | 805 |
| CCC1CC(=O)OC1=[OH+] | O | 804 |